## Conformers of CN[C@H]1C[C@H]2CCN[C@@H]([Si](C)(C)C)[C@@H]2CCN1 (calculated, gas phase, atoms numbered as in the SMILES, hydrogens last, machine-learned potential, ±0.1 kcal/mol)

conformer	shape	ΔE (kcal/mol)
1	C1-N2-C3-C4 169°; N8-C9-Si10-C11 -149°; C4 on C5 equatorial; Si10 on C9 equatorial; C15 on C14 equatorial	0.00
2	C1-N2-C3-C4 -64°; N8-C9-Si10-C11 -148°; C4 on C5 equatorial; Si10 on C9 equatorial; C15 on C14 equatorial	1.21
3	C1-N2-C3-C4 173°; N8-C9-Si10-C11 -155°; C4 on C5 equatorial; Si10 on C9 equatorial; C15 on C14 equatorial	1.78
4	C1-N2-C3-C4 -65°; N8-C9-Si10-C11 -38°; C4 on C5 equatorial; Si10 on C9 equatorial; C15 on C14 equatorial	2.75